Computed tautomers (gas phase, 298.15 K, ±1.4 kJ/mol):

tautomer A	tautomer B	ΔH (A to B) (kJ/mol)	ΔG (A to B) (kJ/mol)
CC(C=O)CC=O	CC(=CO)CC=O	27.4	30.8
CC(C=O)CC=O	CC(C=O)C=CO	33.0	37.4
CC(C=O)CC=O	CC(C=CO)=CO	54.1	55.5
C=CCOCC=CN	C=CCOCCC=N	-0.1	-4.5
C=Cc1cocc1O	C=CC1=COCC1=O	-26.8	-26.7
Nc1nc(Br)no1	N=c1nc(Br)[nH]o1	95.9	96.2
Nc1nc(Br)no1	N=c1[nH]c(Br)no1	53.6	52.6